## Bond lengths and angles, computed (isolated molecules, atoms numbered as in the SMILES, hydrogens last)

### O=CCC(=O)[N+](=O)[O-]

bond	length (Å)
O1=C2	1.203
C2-C3	1.513
C3-C4	1.497
C4=O5	1.179
C4-N6	1.555
N6=O7	1.209
N6-O8	1.224

angle	value (degrees)
O1-C2-C3	122.7
C2-C3-C4	110.5
C3-C4-O5	129.3
C3-C4-N6	112.8
O5-C4-N6	117.9
C4-N6-O7	116.9
C4-N6-O8	115.8
O7-N6-O8	127.3

### O=CCC1CC1

bond	length (Å)
O1=C2	1.206
C2-C3	1.505
C3-C4	1.499
C4-C5	1.501
C5-C6	1.505
C6-C4	1.499

angle	value (degrees)
O1-C2-C3	124.5
C2-C3-C4	113.9
C3-C4-C5	119.2
C3-C4-C6	119.1
C5-C4-C6	60.2
C4-C5-C6	59.8
C5-C6-C4	60.0

### O=CCS

bond	length (Å)
O1=C2	1.206
C2-C3	1.503
C3-S4	1.813

angle	value (degrees)
O1-C2-C3	123.3
C2-C3-S4	109.2

### O=CCc1ccc(Cl)cc1

bond	length (Å)
O1=C2	1.205
C2-C3	1.510
C3-C4	1.506
C4:C5	1.393
C5:C6	1.391
C6:C7	1.387
C7-Cl8	1.730
C7:C9	1.389
C9:C10	1.388
C10:C4	1.396

angle	value (degrees)
O1-C2-C3	124.1
C2-C3-C4	110.1
C3-C4-C5	121.4
C3-C4-C10	119.9
C5-C4-C10	118.7
C4-C5-C6	121.0
C5-C6-C7	119.1
C6-C7-Cl8	119.5
C6-C7-C9	121.1
Cl8-C7-C9	119.5
C7-C9-C10	119.1
C9-C10-C4	121.0

### O=CCc1ccc([N+](=O)[O-])cc1

bond	length (Å)
O1=C2	1.205
C2-C3	1.512
C3-C4	1.506
C4:C5	1.397
C5:C6	1.386
C6:C7	1.387
C7-N8	1.469
N8=O9	1.222
N8-O10	1.222
C7:C11	1.384
C11:C12	1.389
C12:C4	1.394

angle	value (degrees)
O1-C2-C3	123.9
C2-C3-C4	109.7
C3-C4-C5	119.5
C3-C4-C12	121.3
C5-C4-C12	119.2
C4-C5-C6	120.8
C5-C6-C7	118.4
C6-C7-N8	118.8
C6-C7-C11	122.3
N8-C7-C11	118.8
C7-N8-O9	117.5
C7-N8-O10	117.6
O9-N8-O10	124.9
C7-C11-C12	118.4

### C#CC(=S)CC(=O)OC

bond	length (Å)
C1#C2	1.208
C2-C3	1.423
C3=S4	1.626
C3-C5	1.506
C5-C6	1.513
C6=O7	1.201
C6-O8	1.340
O8-C9	1.434

angle	value (degrees)
C1-C2-C3	177.9
C2-C3-S4	121.7
C2-C3-C5	115.7
S4-C3-C5	122.6
C3-C5-C6	111.9
C5-C6-O7	125.6
C5-C6-O8	110.2
O7-C6-O8	124.2
C6-O8-C9	114.3